**Computed reaction enthalpies from bond strengths (isolated molecules, 298.15 K, bond dissociation enthalpies in kJ/mol, from a machine-learned potential, ±2 kJ/mol)**

CC(=O)OCC(=O)CS + F -> O=C(CF)CS + CC(=O)O; broken C-O in CC(=O)OCC(=O)CS 339, F-H in F 570; formed C-F in O=C(CF)CS 434, O-H in CC(=O)O 457; ΔH 909 - 891 = 18 kJ/mol

CC(=O)OC1CCC(S(C)(=O)=O)CC1 + BrBr -> CS(=O)(=O)C1CCC(Br)CC1 + CC(=O)OBr; broken C-O in CC(=O)OC1CCC(S(C)(=O)=O)CC1 379, Br-Br in BrBr 192; formed C-Br in CS(=O)(=O)C1CCC(Br)CC1 302, O-Br in CC(=O)OBr 178; ΔH 571 - 480 = 91 kJ/mol